**Computed vibrations (isolated molecules, harmonic)**

CP(C)/C=C/[C@H]1C[C@H]1c1ccc(F)cc1, C13H16FP

Harmonic vibrations (cm^-1): 18, 25, 36, 72, 100, 118, 163, 191, 200, 215, 231, 275, 281, 333, 362, 367, 415, 424, 426, 492, 522, 584, 645, 687, 690, 721, 741, 788, 808, 829, 832, 836, 847, 854, 871, 891, 927, 932, 958, 967, 978, 1001, 1008, 1034, 1068, 1077, 1112, 1131, 1165, 1175, 1191, 1239, 1260, 1266, 1312, 1313, 1319, 1322, 1330, 1386, 1410, 1438, 1467, 1467, 1476, 1482, 1494, 1555, 1639, 1659, 1671, 3023, 3025, 3088, 3110, 3111, 3127, 3128, 3139, 3142, 3148, 3170, 3183, 3188, 3214, 3215, 3235
Zero-point energy: 159.2 kcal/mol
Entropy at 298.15 K (vibrations below 60 cm^-1 counted as 60): 526.8 J/(mol K)
Rotational constants (GHz): 0.761, 0.264, 0.216

CS(=O)(=O)[C@H]1C[C@@H]1/C=C\O, C6H10O3S

Harmonic vibrations (cm^-1): 56, 86, 102, 154, 197, 220, 264, 304, 323, 361, 428, 505, 526, 530, 636, 689, 732, 758, 788, 832, 907, 962, 965, 974, 981, 1009, 1059, 1086, 1096, 1140, 1155, 1173, 1228, 1246, 1302, 1353, 1356, 1367, 1391, 1454, 1462, 1463, 1490, 1699, 3063, 3140, 3149, 3169, 3176, 3184, 3192, 3215, 3248, 3693
Zero-point energy: 100.1 kcal/mol
Entropy at 298.15 K (vibrations below 60 cm^-1 counted as 60): 420.4 J/(mol K)
Rotational constants (GHz): 1.996, 0.872, 0.714